**Bond strengths (calculated, isolated molecules, 298.15 K, some bonds left out, ±0.02 eV)**

COC(=O)C=CS(C)(=O)=O

bond: radicals formed | bond dissociation enthalpy (eV)
C-S: COC(=O)C=C[S](=O)=O + [CH3] | 3.146
C-S: [CH]=CC(=O)OC + C[S](=O)=O | 3.462
C-O: [CH3] + CS(=O)(=O)C=CC([O])=O | 3.900
C-O: C[O] + CS(=O)(=O)C=C[C]=O | 4.140
C-H: [CH2]OC(=O)C=CS(C)(=O)=O + [H] | 4.313
C-C: CO[C]=O + [CH]=CS(C)(=O)=O | 4.489
C-H: [CH2]S(=O)(=O)C=CC(=O)OC + [H] | 4.524
C-H: COC(=O)[C]=CS(C)(=O)=O + [H] | 4.801
C-H: COC(=O)C=[C]S(C)(=O)=O + [H] | 4.913

COC(=O)C=CS(C)=O

C-S: COC(=O)C=C[S]=O + [CH3] | 2.202
C-S: [CH]=CC(=O)OC + C[S]=O | 2.828
C-O: [CH3] + CS(=O)C=CC([O])=O | 3.850
C-O: C[O] + CS(=O)C=C[C]=O | 4.233
C-H: [CH2]OC(=O)C=CS(C)=O + [H] | 4.303
C-H: [CH2]S(=O)C=CC(=O)OC + [H] | 4.438
C-C: CO[C]=O + [CH]=CS(C)=O | 4.529
C-H: COC(=O)C=[C]S(C)=O + [H] | 4.825
C-H: COC(=O)[C]=CS(C)=O + [H] | 4.835

COC(=O)C=CSC

C-S: COC(=O)C=C[S] + [CH3] | 3.048
C-O: [CH3] + CSC=CC([O])=O | 3.800
C-S: [CH]=CC(=O)OC + C[S] | 3.818
C-H: [CH2]SC=CC(=O)OC + [H] | 4.094
C-H: [CH2]OC(=O)C=CSC + [H] | 4.286
C-O: C[O] + CSC=C[C]=O | 4.309
C-H: COC(=O)C=[C]SC + [H] | 4.592
C-C: CO[C]=O + [CH]=CSC | 4.665
C-H: COC(=O)[C]=CSC + [H] | 4.899

COC(=O)C=C[Si](C)(C)C

C-O: [CH3] + C[Si](C)(C)C=CC([O])=O | 3.843
C-Si: COC(=O)C=C[Si](C)C + [CH3] | 3.934
C-H: [CH2]OC(=O)C=C[Si](C)(C)C + [H] | 4.289
C-O: C[O] + C[Si](C)(C)C=C[C]=O | 4.337
C-H: [CH2][Si](C)(C)C=CC(=O)OC + [H] | 4.401
C-C: CO[C]=O + [CH]=C[Si](C)(C)C | 4.442
C-H: COC(=O)C=[C][Si](C)(C)C + [H] | 4.458
C-Si: [CH]=CC(=O)OC + C[Si](C)C | 4.491
C-H: COC(=O)[C]=C[Si](C)(C)C + [H] | 4.712

COC(=O)C=Cc1ccc(C#N)cc1

C-O: [CH3] + N#Cc1ccc(C=CC([O])=O)cc1 | 3.842
C-H: [CH2]OC(=O)C=Cc1ccc(C#N)cc1 + [H] | 4.298
C-O: C[O] + N#Cc1ccc(C=C[C]=O)cc1 | 4.353
C-H: COC(=O)C=[C]c1ccc(C#N)cc1 + [H] | 4.539
C-C: CO[C]=O + [CH]=Cc1ccc(C#N)cc1 | 4.598
C-H: COC(=O)[C]=Cc1ccc(C#N)cc1 + [H] | 4.870
C-H: COC(=O)C=Cc1[c]cc(C#N)cc1 + [H] | 4.897
C-H: COC(=O)C=Cc1c[c]c(C#N)cc1 + [H] | 4.968
C-C: [CH]=CC(=O)OC + N#Cc1cc[c]cc1 | 5.154
C-C: COC(=O)C=Cc1cc[c]cc1 + [C]#N | 5.789

COC(=O)C=Cc1ccc(C)cc1

C-O: [CH3] + Cc1ccc(C=CC([O])=O)cc1 | 3.793
C-H: [CH2]c1ccc(C=CC(=O)OC)cc1 + [H] | 3.808
C-O: C[O] + Cc1ccc(C=C[C]=O)cc1 | 4.316
C-C: COC(=O)C=Cc1cc[c]cc1 + [CH3] | 4.499
C-H: COC(=O)C=[C]c1ccc(C)cc1 + [H] | 4.580
C-C: CO[C]=O + [CH]=Cc1ccc(C)cc1 | 4.636
C-H: COC(=O)C=Cc1[c]cc(C)cc1 + [H] | 4.864
C-H: COC(=O)[C]=Cc1ccc(C)cc1 + [H] | 4.873
C-H: COC(=O)C=Cc1c[c]c(C)cc1 + [H] | 4.885
C-C: [CH]=CC(=O)OC + Cc1cc[c]cc1 | 5.181

COC(=O)C=Cc1ccc(Cl)cc1

C-O: [CH3] + [O]C(=O)C=Cc1ccc(Cl)cc1 | 3.816
C-Cl: COC(=O)C=Cc1cc[c]cc1 + [Cl] | 4.209
C-H: [CH2]OC(=O)C=Cc1ccc(Cl)cc1 + [H] | 4.288
C-O: C[O] + O=[C]C=Cc1ccc(Cl)cc1 | 4.332
C-H: COC(=O)C=[C]c1ccc(Cl)cc1 + [H] | 4.592
C-C: CO[C]=O + [CH]=Cc1ccc(Cl)cc1 | 4.619
C-H: COC(=O)[C]=Cc1ccc(Cl)cc1 + [H] | 4.871
C-H: COC(=O)C=Cc1[c]cc(Cl)cc1 + [H] | 4.879
C-H: COC(=O)C=Cc1c[c]c(Cl)cc1 + [H] | 4.966
C-C: [CH]=CC(=O)OC + Clc1cc[c]cc1 | 5.179

COC=CBr

C-O: [CH3] + [O]C=CBr | 2.571
C-Br: [CH]=COC + [Br] | 3.442
C-O: C[O] + [CH]=CBr | 4.245
C-H: [CH2]OC=CBr + [H] | 4.255
C-H: CO[C]=CBr + [H] | 4.655
C-H: COC=[C]Br + [H] | 4.765